A relaxed molecule, calculated positions (pm). Atoms in no particular order

atom x y z
C1 -71.7 -56.3 -75.8
H2 38.2 275.5 86.8
C3 -34.8 -97.3 -194.8
H4 74.8 -333.7 -283.0
C5 -50.8 89.4 247.5
H6 -44.0 187.9 293.2
H7 173.0 -235.2 -85.9
H8 -5.6 197.4 -66.0
N9 -77.6 104.3 105.6
Si10 113.5 -206.9 -217.8
H11 213.6 -141.0 -304.1
H12 -92.6 -65.6 -281.4
H13 -180.6 -78.8 99.0
C14 -111.8 -16.5 43.1
H15 42.6 35.0 267.0
H16 -132.6 35.2 294.3
C17 25.1 179.7 36.9
H18 121.4 126.9 35.4

Bonds of each atom but hydrogen, with their lengths:
C1: C3 131.2, C14 131.6
C3: C1 131.2, Si10 185.8, H12 108.8
C5: H6 108.8, N9 145.2, H15 109.8, H16 108.7
N9: C5 145.2, C14 140.2, C17 144.7
Si10: C3 185.8, H4 147.7, H7 147.4, H11 147.7
C14: C1 131.6, N9 140.2, H13 108.3
C17: H2 108.8, H8 108.8, N9 144.7, H18 109.8

Double bonds: C1=C3, C1=C14

SMILES: CN(C)C=C=C[SiH3]

Atoms in the order of the SMILES: C5, N9, C17, C14, C1, C3, Si10